Calculated bonds broken and formed (gas phase, 298.15 K, bond dissociation enthalpies in kcal/mol, ±0.5 kcal/mol)

COc1ccc(Cl)o1 + water, O -> OOc1ccc(Cl)o1 + methane, C; broken O-C in COc1ccc(Cl)o1 43.7, O-H in water, O 118.6; formed O-O in OOc1ccc(Cl)o1 1.3, C-H in methane, C 104.7; ΔH 162.3 - 106.0 = 56.3 kcal/mol

2-dimethylphosphorylfuran, CP(C)(=O)c1ccco1 + methane, C -> trimethylphosphine oxide, CP(C)(C)=O + furan, c1ccoc1; broken P-C in 2-dimethylphosphorylfuran, CP(C)(=O)c1ccco1 104.6, C-H in methane, C 104.7; formed P-C in trimethylphosphine oxide, CP(C)(C)=O 86.6, C-H in furan, c1ccoc1 119.9; ΔH 209.3 - 206.5 = 2.8 kcal/mol

2-methylsulfonylfuran, CS(=O)(=O)c1ccco1 + hydrogen peroxide, OO -> water, O + CS(=O)(=O)c1ccc(O)o1; broken H-C in 2-methylsulfonylfuran, CS(=O)(=O)c1ccco1 120.2, O-O in hydrogen peroxide, OO 50.1; formed H-O in water, O 118.6, C-O in CS(=O)(=O)c1ccc(O)o1 119.4; ΔH 170.3 - 238.0 = -67.7 kcal/mol